## Computed binding of pairs of molecules (gas phase, best geometry found, against the relaxed molecules far apart, from a machine-learned potential, ±0.4 kJ/mol)

pair: interaction energy (kJ/mol) | closest contact
- C=CCN=C with c1ccoc1: -14 | N···H 2.47 Å